# Conformers, calculated (gas phase, atoms numbered as in the SMILES, hydrogens last, ±0.1 kcal/mol)

## N#CN(N)[C@@H](Sc1ccccn1)[C@H]1CC[C@@]2(C(F)F)CCC[C@H]2O1

| conformer | shape | relative energy (kcal/mol) |
| --- | --- | --- |
| 1 | C2-N3-N4-H25 156°; C2-N3-C5-S6 85°; N3-C5-S6-C7 -88°; C5-S6-C7-C8 154°; N3-C5-C13-C14 164°; C5 on C13 equatorial; C17 on C16 equatorial; C20 on C16 axial; C22 on C23 equatorial | 0.00 |
| 2 | C2-N3-N4-H25 137°; C2-N3-C5-S6 -61°; N3-C5-S6-C7 -69°; C5-S6-C7-C8 171°; N3-C5-C13-C14 -72°; C5 on C13 equatorial; C17 on C16 equatorial; C20 on C16 axial; C22 on C23 equatorial; hydrogen bond N4-H···O24 2.24 Å | 0.85 |
| 3 | C2-N3-N4-H25 68°; C2-N3-C5-S6 74°; N3-C5-S6-C7 -95°; C5-S6-C7-C8 170°; N3-C5-C13-C14 48°; C5 on C13 equatorial; C17 on C16 equatorial; C20 on C16 axial; C22 on C23 equatorial | 1.73 |
| 4 | C2-N3-N4-H25 -143°; C2-N3-C5-S6 168°; N3-C5-S6-C7 -77°; C5-S6-C7-C8 13°; N3-C5-C13-C14 169°; C5 on C13 equatorial; C17 on C16 equatorial; C20 on C16 axial; C22 on C23 equatorial; hydrogen bond N4-H···O24 2.16 Å | 2.56 |
| 5 | C2-N3-N4-H25 133°; C2-N3-C5-S6 -52°; N3-C5-S6-C7 -148°; C5-S6-C7-C8 -180°; N3-C5-C13-C14 -59°; C5 on C13 equatorial; C17 on C16 equatorial; C20 on C16 axial; C22 on C23 equatorial; hydrogen bond N4-H···O24 2.11 Å | 3.53 |

## C=C[C@@H]1CCN[C@H](C#Cc2cccc3cccnc23)C1

| conformer | shape | relative energy (kcal/mol) |
| --- | --- | --- |
| 1 | C1-C2-C3-C4 123°; C2 on C3 equatorial; C8 on C7 equatorial | 0.00 |
| 2 | C1-C2-C3-C4 0°; C2 on C3 equatorial; C8 on C7 equatorial | 0.00 |
| 3 | C1-C2-C3-C4 -119°; C2 on C3 equatorial; C8 on C7 equatorial | 0.90 |
| 4 | C1-C2-C3-C4 -119°; C2 on C3 equatorial; C8 on C7 equatorial | 1.00 |
| 5 | C1-C2-C3-C4 122°; C2 on C3 equatorial; C8 on C7 equatorial | 1.13 |

## C=C(C)CC(=O)OCCO

| conformer | shape | relative energy (kcal/mol) |
| --- | --- | --- |
| 1 | C1-C2-C4-C5 104°; C2-C4-C5-O6 92°; C4-C5-O7-C8 169°; C5-O7-C8-C9 -82°; O7-C8-C9-O10 -58° | 0.00 |
| 2 | C1-C2-C4-C5 114°; C2-C4-C5-O6 -9°; C4-C5-O7-C8 174°; C5-O7-C8-C9 74°; O7-C8-C9-O10 -93°; hydrogen bond O10-H···O6 1.92 Å | 0.16 |
| 3 | C1-C2-C4-C5 108°; C2-C4-C5-O6 79°; C4-C5-O7-C8 173°; C5-O7-C8-C9 71°; O7-C8-C9-O10 -95°; hydrogen bond O10-H···O6 1.92 Å | 0.20 |
| 4 | C1-C2-C4-C5 113°; C2-C4-C5-O6 93°; C4-C5-O7-C8 175°; C5-O7-C8-C9 -174°; O7-C8-C9-O10 63° | 0.21 |
| 5 | C1-C2-C4-C5 -118°; C2-C4-C5-O6 87°; C4-C5-O7-C8 175°; C5-O7-C8-C9 -175°; O7-C8-C9-O10 62° | 0.79 |

## C#C[C@@H](S)Cc1ccncc1

| conformer | shape | relative energy (kcal/mol) |
| --- | --- | --- |
| 1 | C2-C3-S4-H14 59°; C2-C3-C5-C6 -65°; C3-C5-C6-C7 83° | 0.00 |
| 2 | C2-C3-S4-H14 -177°; C2-C3-C5-C6 174°; C3-C5-C6-C7 104° | 0.10 |
| 3 | C2-C3-S4-H14 56°; C2-C3-C5-C6 63°; C3-C5-C6-C7 83° | 0.37 |
| 4 | C2-C3-S4-H14 -41°; C2-C3-C5-C6 177°; C3-C5-C6-C7 103° | 0.80 |
| 5 | C2-C3-S4-H14 -64°; C2-C3-C5-C6 -63°; C3-C5-C6-C7 85° | 1.19 |

## CC(C)(C)[C@@H]1C[C@@H](/C=N/O)C[C@@H]1C(=O)Nc1cnn(C(=O)O)n1

| conformer | shape | relative energy (kcal/mol) |
| --- | --- | --- |
| 1 | C1-C2-C5-C6 -179°; C6-C7-C8-N9 116°; C8-N9-O10-H38 -179°; C11-C12-C13-O14 -47°; C12-C13-N15-C16 177°; hydrogen bond O22-H···N18 1.99 Å | 0.00 |
| 2 | C1-C2-C5-C6 177°; C6-C7-C8-N9 -124°; C8-N9-O10-H38 -180°; C11-C12-C13-O14 141°; C12-C13-N15-C16 -177°; hydrogen bond O22-H···N18 1.99 Å | 1.69 |
| 3 | C1-C2-C5-C6 56°; C6-C7-C8-N9 0°; C8-N9-O10-H38 179°; C11-C12-C13-O14 138°; C12-C13-N15-C16 -176°; hydrogen bond O22-H···N18 1.99 Å | 2.09 |
| 4 | C1-C2-C5-C6 -177°; C6-C7-C8-N9 -123°; C8-N9-O10-H38 -179°; C11-C12-C13-O14 -49°; C12-C13-N15-C16 178° | 2.75 |
| 5 | C1-C2-C5-C6 -61°; C6-C7-C8-N9 1°; C8-N9-O10-H38 179°; C11-C12-C13-O14 -47°; C12-C13-N15-C16 176° | 3.08 |

## CC(C)(C)[C@@H]1C[C@@H](/C=N\O)C[C@@H]1C(=O)Nc1cnn(C(=O)O)n1

| conformer | shape | relative energy (kcal/mol) |
| --- | --- | --- |
| 1 | C1-C2-C5-C6 -178°; C6-C7-C8-N9 -170°; C8-N9-O10-H38 178°; C11-C12-C13-O14 -49°; C12-C13-N15-C16 178° | 0.00 |
| 2 | C1-C2-C5-C6 61°; C6-C7-C8-N9 -169°; C8-N9-O10-H38 177°; C11-C12-C13-O14 -52°; C12-C13-N15-C16 180° | 0.33 |
| 3 | C1-C2-C5-C6 179°; C6-C7-C8-N9 -109°; C8-N9-O10-H38 -179°; C11-C12-C13-O14 138°; C12-C13-N15-C16 -175°; hydrogen bond O22-H···N23 1.99 Å | 0.53 |
| 4 | C1-C2-C5-C6 63°; C6-C7-C8-N9 66°; C8-N9-O10-H38 179°; C11-C12-C13-O14 -23°; C12-C13-N15-C16 170°; hydrogen bond O22-H···N18 1.99 Å | 0.62 |
| 5 | C1-C2-C5-C6 -63°; C6-C7-C8-N9 -129°; C8-N9-O10-H38 179°; C11-C12-C13-O14 139°; C12-C13-N15-C16 -176° | 1.74 |